Heats of reaction, computed (isolated molecules, 298.15 K, ±2 kJ/mol)

reaction,type,reaction enthalpy (kJ/mol)
N#CC1COOC1 + C (methane) ⇌ C#N (hydrogen cyanide) + CC1COOC1,exchange of groups with methane,27.0
N#CC1COOC1 + ClCl (chlorine) ⇌ N#CC1(Cl)COOC1 + Cl (hydrogen chloride),chlorination of a saturated carbon,-99.3
N#CC1COOC1 + ClCl (chlorine) ⇌ N#CC1COOC1Cl + Cl (hydrogen chloride),chlorination of a saturated carbon,-119.5
N#CC1COOC1 + O (water) ⇌ NC(=O)C1COOC1,addition of water to the C≡N bond,-82.0
N#CCC1=NOCC1 + ClCl (chlorine) ⇌ N#CCC1=NOCC1Cl + Cl (hydrogen chloride),chlorination of a saturated carbon,-117.6
N#CCC1=NOCC1 + C (methane) ⇌ C#N (hydrogen cyanide) + CCC1=NOCC1,exchange of groups with methane,29.1
N#CCC1=NOCC1 + ClCl (chlorine) ⇌ N#CCC1=NOC(Cl)C1 + Cl (hydrogen chloride),chlorination of a saturated carbon,-133.6
N#CCC1=NOCC1 + O (water) ⇌ NC(=O)CC1=NOCC1,addition of water to the C≡N bond,-83.4
N#CCC1=NOCC1 + C (methane) ⇌ CC#N (acetonitrile) + CC1=NOCC1,exchange of groups with methane,-6.0
N#CCC1=NOCC1 + [H][H] (hydrogen) ⇌ N#CCC1CCON1,hydrogenation of the C=N bond,-58.5
OCC1CCOC1 ⇌ O=CC1CCOC1 + [H][H] (hydrogen),loss of hydrogen from the alcohol,76.8
OCC1CCOC1 + ClCl (chlorine) ⇌ OCC1COC(Cl)C1 + Cl (hydrogen chloride),chlorination of a saturated carbon,-143.9
OCC1CCOC1 + C (methane) ⇌ CC1CCOC1 + CO (methanol),exchange of groups with methane,28.1
OCC1CCOC1 ⇌ C=C1CCOC1 + O (water),loss of water,36.6
OCC1CCOC1 + ClCl (chlorine) ⇌ OCC1CCOC1Cl + Cl (hydrogen chloride),chlorination of a saturated carbon,-146.3
O=CC1C=CCCC1 + [H][H] (hydrogen) ⇌ OCC1C=CCCC1,hydrogenation of the C=O bond,-72.6
O=CC1C=CCCC1 + OO (hydrogen peroxide) ⇌ O=C(O)C1C=CCCC1 + O (water),oxidation of the C(=O)-H group with hydrogen peroxide,-369.5
O=CC1C=CCCC1 + Cl (hydrogen chloride) ⇌ O=CC1CCCC(Cl)C1,addition of hydrogen chloride to the C=C bond,-69.4
O=CC1C=CCCC1 + C#N (hydrogen cyanide) ⇌ N#CC(O)C1C=CCCC1,addition of hydrogen cyanide to the carbonyl group,-59.8
O=CC1C=CCCC1 + O (water) ⇌ OC(O)C1C=CCCC1,hydration of the carbonyl group,-33.2
O=CC1C=CCCC1 + Br (hydrogen bromide) ⇌ O=CC1CCCC(Br)C1,addition of hydrogen bromide to the C=C bond,-77.4
O=CC1C=CCCC1 + Br (hydrogen bromide) ⇌ O=CC1CCCCC1Br,addition of hydrogen bromide to the C=C bond,-72.9
O=CC1C=CCCC1 + NO (hydroxylamine) ⇌ ON=CC1C=CCCC1 + O (water),oxime formation,-53.2
CSCC#CCC(N)=O + ClCl (chlorine) ⇌ CSCC#CC(Cl)C(N)=O + Cl (hydrogen chloride),chlorination of a saturated carbon,-95.5
CSCC#CCC(N)=O + C (methane) ⇌ CC#CCC(N)=O + CSC (dimethyl sulfide),exchange of groups with methane,10.6
CSCC#CCC(N)=O + O (water) ⇌ CSCC#CCC(=O)O + N (ammonia),hydrolysis of the C(=O)-N bond,15.4
CSCC#CCC(N)=O + C (methane) ⇌ CCC#CCSC + NC=O (formamide),exchange of groups with methane,40.6
CSCC#CCC(N)=O + OO (hydrogen peroxide) ⇌ CS(=O)CC#CCC(N)=O + O (water),oxidation of the sulfur atom with hydrogen peroxide,-233.0
CSCC#CCC(N)=O + [H][H] (hydrogen) ⇌ CSCC=CCC(N)=O,hydrogenation of the C#C bond to C=C,-164.9
CSCC#CCC(N)=O + ClCl (chlorine) ⇌ NC(=O)CC#CCSCCl + Cl (hydrogen chloride),chlorination of a saturated carbon,-114.1
c1cc(C2CC2)ncn1 + ClCl (chlorine) ⇌ ClC1CC1c1ccncn1 + Cl (hydrogen chloride),chlorination of a saturated carbon,-116.5
c1cc(C2CC2)ncn1 + O[N+](=O)[O-] (nitric acid) ⇌ O=[N+]([O-])c1cncnc1C1CC1 + O (water),nitration of the aromatic ring with nitric acid,-101.2
c1cc(C2CC2)ncn1 + O[N+](=O)[O-] (nitric acid) ⇌ O=[N+]([O-])c1cc(C2CC2)ncn1 + O (water),nitration of the aromatic ring with nitric acid,-114.1
c1cc(C2CC2)ncn1 + ClCl (chlorine) ⇌ ClC1(c2ccncn2)CC1 + Cl (hydrogen chloride),chlorination of a saturated carbon,-116.2
c1cc(C2CC2)ncn1 + [H][H] (hydrogen) ⇌ CCCc1ccncn1,opening of the three-membered ring with hydrogen,-141.3
c1cc(C2CC2)ncn1 + ClCl (chlorine) ⇌ Clc1cncnc1C1CC1 + Cl (hydrogen chloride),chlorination of the aromatic ring,-115.7
c1cc(C2CC2)ncn1 + ClCl (chlorine) ⇌ Clc1cc(C2CC2)ncn1 + Cl (hydrogen chloride),chlorination of the aromatic ring,-129.7
c1cc(C2CC2)ncn1 + [H][H] (hydrogen) ⇌ CC(C)c1ccncn1,opening of the three-membered ring with hydrogen,-147.1
CC(N=[N+]=[N-])C(N)=O + ClCl (chlorine) ⇌ [N-]=[N+]=NC(CCl)C(N)=O + Cl (hydrogen chloride),chlorination of a saturated carbon,-113.3
CC(N=[N+]=[N-])C(N)=O + [H][H] (hydrogen) ⇌ CC(N)C(N)=O + N#N (nitrogen),reduction of the azide with hydrogen,-325.8
CC(N=[N+]=[N-])C(N)=O + C (methane) ⇌ CC(N)=O (acetamide) + CCN=[N+]=[N-],exchange of groups with methane,20.9
CC(N=[N+]=[N-])C(N)=O + ClCl (chlorine) ⇌ CC(Cl)(N=[N+]=[N-])C(N)=O + Cl (hydrogen chloride),chlorination of a saturated carbon,-117.6
CC(N=[N+]=[N-])C(N)=O + C#C (acetylene) ⇌ CC(C(N)=O)n1ccnn1,addition of acetylene to the azide,-274.3
CC(N=[N+]=[N-])C(N)=O + O (water) ⇌ CC(N=[N+]=[N-])C(=O)O + N (ammonia),hydrolysis of the C(=O)-N bond,15.9
CC(N=[N+]=[N-])C(N)=O + C (methane) ⇌ CC(C)N=[N+]=[N-] + NC=O (formamide),exchange of groups with methane,31.0
CCC(=O)C(=O)SC + NO (hydroxylamine) ⇌ CCC(=NO)C(=O)SC + O (water),oxime formation,-53.6
CCC(=O)C(=O)SC + O (water) ⇌ CCC(O)(O)C(=O)SC,hydration of the carbonyl group,-29.1
CCC(=O)C(=O)SC + CN (methylamine) ⇌ CCC(=NC)C(=O)SC + O (water),imine formation with methylamine,-13.9
CCC(=O)C(=O)SC + ClCl (chlorine) ⇌ CSC(=O)C(=O)CCCl + Cl (hydrogen chloride),chlorination of a saturated carbon,-109.8
CCC(=O)C(=O)SC + ClCl (chlorine) ⇌ CCC(=O)C(=O)SCCl + Cl (hydrogen chloride),chlorination of a saturated carbon,-103.5
CCC(=O)C(=O)SC + CO (methanol) ⇌ CCC(O)(OC)C(=O)SC,addition of methanol to the carbonyl group,-49.7
CCC(=O)C(=O)SC + OO (hydrogen peroxide) ⇌ CCC(=O)C(=O)S(C)=O + O (water),oxidation of the sulfur atom with hydrogen peroxide,-150.7
CCC(=O)C(=O)SC + [H][H] (hydrogen) ⇌ CCC(O)C(=O)SC,hydrogenation of the C=O bond,-77.0